Geometry and vibrations, computed (gas phase, Å, at the energy minimum):

**N#C[C@](O)(CF)c1ccc(Cl)cc1, C9H7ClFNO**

Vibrational wavenumbers, cm⁻¹: 28, 62, 109, 116, 156, 187, 219, 287, 289, 332, 382, 413, 417, 438, 453, 518, 541, 601, 639, 722, 733, 755, 843, 849, 922, 967, 978, 991, 1036, 1077, 1122, 1126, 1156, 1176, 1202, 1222, 1286, 1316, 1333, 1380, 1414, 1435, 1499, 1532, 1623, 1648, 2288, 3076, 3146, 3186, 3209, 3217, 3223, 3799
Zero-point energy: 374.9 kJ/mol
Entropy at 298.15 K (vibrations below 60 cm^-1 counted as 60): 454.6 J/(mol K)
Rotational constants (GHz): 1.717, 0.335, 0.312

20
N#C[C@](O)(CF)c1ccc(Cl)cc1
H 0.228 -1.835 1.203
C 0.695 0.700 -0.991
H -1.224 0.611 2.048
O -1.972 -1.351 0.424
Cl 4.507 -0.364 -0.520
H 0.140 1.425 -1.571
C -2.136 0.363 -1.204
C 2.132 -1.194 0.455
F -3.106 0.933 1.412
C -1.748 0.925 1.148
C -1.473 -0.091 0.042
H 2.604 1.336 -1.756
C 0.026 -0.190 -0.155
C 2.785 -0.296 -0.380
H -2.888 -1.229 0.694
H -1.443 1.926 0.849
N -2.656 0.741 -2.165
H 2.701 -1.928 1.004
C 2.079 0.652 -1.106
C 0.749 -1.135 0.568

**N#C[C@](O)(CF)c1ccco1, C7H6FNO2**

Vibrational wavenumbers, cm⁻¹: 42, 91, 110, 128, 171, 238, 281, 359, 372, 407, 442, 469, 598, 608, 679, 735, 757, 840, 873, 890, 899, 955, 995, 1027, 1082, 1098, 1159, 1170, 1199, 1242, 1278, 1293, 1374, 1416, 1423, 1504, 1551, 1653, 2288, 3082, 3155, 3267, 3285, 3298, 3804
Zero-point energy: 320.5 kJ/mol
Entropy at 298.15 K (vibrations below 60 cm^-1 counted as 60): 414.1 J/(mol K)
Rotational constants (GHz): 1.972, 0.790, 0.739

17
N#C[C@](O)(CF)c1ccco1
H 1.009 -3.046 1.294
F -1.910 1.101 -2.305
C 1.096 -1.995 1.092
H -1.485 -0.763 -1.659
O 0.013 -1.415 0.502
C -1.964 0.734 0.510
O -0.196 2.051 -0.374
H 3.030 -1.263 1.750
C -1.029 0.223 -1.701
N -2.941 0.723 1.128
C 2.072 -1.080 1.298
H -0.808 2.579 -0.897
C 0.325 -0.103 0.341
H -0.106 0.207 -2.278
C -0.720 0.750 -0.302
H 2.047 1.128 0.797
C 1.567 0.167 0.804

**N#C[C@](O)(CF)c1ccncc1, C8H7FN2O**

Vibrational wavenumbers, cm⁻¹: 30, 95, 112, 130, 171, 255, 261, 320, 359, 381, 416, 439, 456, 553, 600, 675, 676, 742, 757, 833, 891, 930, 978, 987, 1008, 1009, 1081, 1093, 1108, 1156, 1177, 1225, 1246, 1258, 1297, 1361, 1384, 1416, 1443, 1500, 1532, 1614, 1645, 2290, 3077, 3148, 3180, 3182, 3197, 3227, 3800
Zero-point energy: 369.0 kJ/mol
Entropy at 298.15 K (vibrations below 60 cm^-1 counted as 60): 424.0 J/(mol K)
Rotational constants (GHz): 1.763, 0.640, 0.565

19
N#C[C@](O)(CF)c1ccncc1
H 2.352 1.019 1.590
H 0.816 2.119 -0.523
O 1.967 0.318 1.055
H -0.686 2.267 0.447
C 0.372 2.011 0.465
H -2.026 -0.280 0.692
H 0.771 -2.132 -2.842
C -1.370 -0.652 -0.083
H -2.928 -1.702 -1.122
F 1.024 2.865 1.334
C -0.073 0.402 2.259
N -0.602 0.287 3.280
C -0.011 -0.362 -0.080
C 0.590 0.577 0.945
C 0.177 -1.696 -2.050
H 1.845 -0.707 -1.113
C 0.783 -0.896 -1.088
C -1.874 -1.459 -1.096
N -1.126 -1.980 -2.071

**N#C[C@](O)(CN)C(F)F, C4H6F2N2O**

Vibrational wavenumbers, cm⁻¹: 78, 101, 137, 178, 200, 268, 283, 335, 392, 454, 476, 580, 592, 623, 699, 742, 862, 957, 1042, 1088, 1102, 1142, 1179, 1188, 1254, 1336, 1383, 1402, 1427, 1450, 1509, 1665, 2285, 3058, 3124, 3134, 3523, 3618, 3663
Zero-point energy: 290.3 kJ/mol
Entropy at 298.15 K (vibrations below 60 cm^-1 counted as 60): 392.8 J/(mol K)
Rotational constants (GHz): 1.999, 1.456, 1.136

15
N#C[C@](O)(CN)C(F)F
H 0.316 -1.627 -2.049
C -0.380 -1.032 -1.462
H 1.527 1.150 -0.248
N 0.169 1.461 1.317
H -1.409 0.038 0.946
C 0.316 -0.299 -0.317
H -0.309 2.317 1.551
C -0.645 0.629 0.439
F -1.346 -1.836 -0.959
H -1.124 1.265 -0.301
O 1.357 0.437 -0.885
C 0.851 -1.307 0.635
F -0.977 -0.133 -2.271
H 0.383 0.981 2.182
N 1.270 -2.045 1.421

**N#C[C@](O)(CN)CCO, C5H10N2O2**

Vibrational wavenumbers, cm⁻¹: 58, 106, 151, 157, 194, 234, 275, 298, 315, 358, 419, 438, 490, 575, 590, 660, 697, 870, 875, 905, 956, 995, 1033, 1106, 1116, 1144, 1186, 1200, 1264, 1282, 1327, 1366, 1392, 1411, 1437, 1465, 1466, 1485, 1532, 1674, 2276, 3033, 3050, 3054, 3079, 3104, 3111, 3504, 3590, 3723, 3861
Zero-point energy: 418.0 kJ/mol
Entropy at 298.15 K (vibrations below 60 cm^-1 counted as 60): 407.4 J/(mol K)
Rotational constants (GHz): 2.463, 1.180, 1.019

19
N#C[C@](O)(CN)CCO
C 0.277 1.078 -0.437
H 0.908 -0.145 1.611
H -2.259 -2.209 0.047
C 0.218 -1.375 -0.650
H -2.188 0.676 0.523
H 2.132 2.042 -0.918
H -2.113 -0.118 -1.051
N -2.510 -1.372 0.558
H 3.260 0.660 0.686
H -0.049 1.883 0.223
O 2.321 0.834 0.761
C -1.843 -0.217 0.000
H -0.137 1.263 -1.430
H -2.210 -1.507 1.514
N 0.625 -2.260 -1.274
H 2.114 0.296 -1.233
C 1.787 1.076 -0.543
O -0.021 -0.384 1.491
C -0.313 -0.220 0.121

**N#C[C@](O)(CN)Cc1ccc(F)cc1, C10H11FN2O**

Vibrational wavenumbers, cm⁻¹: 36, 54, 70, 111, 149, 174, 189, 245, 286, 299, 358, 373, 383, 423, 427, 457, 504, 552, 582, 607, 643, 652, 714, 749, 784, 833, 852, 854, 867, 909, 950, 958, 981, 1036, 1040, 1068, 1107, 1116, 1138, 1179, 1228, 1239, 1264, 1269, 1320, 1332, 1349, 1370, 1404, 1434, 1452, 1482, 1501, 1554, 1643, 1660, 1663, 2277, 3024, 3057, 3108, 3116, 3176, 3204, 3217, 3219, 3520, 3614, 3682
Zero-point energy: 520.9 kJ/mol
Entropy at 298.15 K (vibrations below 60 cm^-1 counted as 60): 473.6 J/(mol K)
Rotational constants (GHz): 1.645, 0.335, 0.330

25
N#C[C@](O)(CN)Cc1ccc(F)cc1
C -2.518 0.291 2.287
C 0.955 -0.231 -1.379
C -1.392 -0.406 2.680
H -0.488 -1.782 -1.505
C 1.753 0.611 -0.377
F -3.333 0.791 3.231
C -1.995 -0.037 -0.016
H 0.733 -2.051 -0.271
H -2.224 0.112 -1.061
C -0.559 -0.922 1.692
H 2.658 2.447 -0.505
C 0.079 -1.297 -0.711
H 0.324 -1.476 1.983
H 3.264 1.352 -1.553
H -1.182 -0.543 3.730
O 0.135 0.612 -2.147
C -2.839 0.486 0.956
N 2.736 -1.441 -2.917
C -0.845 -0.744 0.339
H 1.035 1.055 0.311
H -3.734 1.032 0.695
H 0.660 1.417 -2.277
N 2.414 1.681 -1.114
H 2.428 -0.035 0.192
C 1.935 -0.921 -2.263